# Computed tautomeric equilibria (gas phase, 298.15 K, ±0.4 kcal/mol)

tautomer A,tautomer B,ΔH (A to B) (kcal/mol),ΔG (A to B) (kcal/mol)
CC(=O)CNCF,CC(O)=CNCF,7.1,7.8
CC(=O)CNCF,C=C(O)CNCF,11.2,12.2
CC(=O)CNCN(C)C,C=C(O)CNCN(C)C,9.7,10.5
CC(=O)CNCN(C)C,CC(O)=CNCN(C)C,9.1,8.9
CC(=O)CNCNC(C)=O,CC(=O)NCNC=C(C)O,8.2,7.6
CC(=O)CNCNC(C)=O,C=C(O)CNCNC(=C)O,37.8,38.4
CC(=O)CNCNC(C)=O,C=C(O)NCNCC(C)=O,26.0,26.1
CC(=O)CNCNC(C)=O,C=C(O)CNCNC(C)=O,12.7,12.2
CC(=O)CNCO,CC(O)=CNCO,6.7,7.1
CC(=O)CNCO,C=C(O)CNCO,10.6,11.4
CC(=O)CNCOC(C)=O,C=C(O)CNCOC(=C)O,37.9,39.6
CC(=O)CNCOC(C)=O,CC(=O)OCNC=C(C)O,6.8,7.4
CC(=O)CNCOC(C)=O,C=C(O)OCNC=C(C)O,35.0,37.0
CC(=O)CNCOC(C)=O,C=C(O)CNCOC(C)=O,10.8,11.7
CC(=O)CNCS,CC(O)=CNCS,9.3,8.8
CC(=O)CNCS,C=C(O)CNCS,10.3,11.0